Conformers, calculated (gas phase, atoms numbered as in the SMILES, hydrogens last, ±0.1 kcal/mol)

CN(C)/C=C(\CO)C1CC1:

conformer: shape | energy above the lowest (kcal/mol)
- 1: C1-N2-C4-C5 146°; C4-C5-C6-O7 -29°; C5-C6-O7-H20 30°; C4-C5-C8-C9 -24° | 0.00
- 2: C1-N2-C4-C5 132°; C4-C5-C6-O7 -5°; C5-C6-O7-H20 3°; C4-C5-C8-C9 34° | 0.01
- 3: C1-N2-C4-C5 -12°; C4-C5-C6-O7 -71°; C5-C6-O7-H20 -36°; C4-C5-C8-C9 -107° | 2.24
- 4: C1-N2-C4-C5 69°; C4-C5-C6-O7 -104°; C5-C6-O7-H20 -170°; C4-C5-C8-C9 -105° | 2.33
- 5: C1-N2-C4-C5 152°; C4-C5-C6-O7 88°; C5-C6-O7-H20 -28°; C4-C5-C8-C9 41° | 2.59

CN(C)/C=C(/Cc1ccccc1)C1CC1:

- 1: C1-N2-C4-C5 -163°; C4-C5-C6-C7 112°; C5-C6-C7-C8 130°; C4-C5-C13-C14 168° | 0.00
- 2: C1-N2-C4-C5 57°; C4-C5-C6-C7 119°; C5-C6-C7-C8 -61°; C4-C5-C13-C14 112° | 0.31
- 3: C1-N2-C4-C5 175°; C4-C5-C6-C7 2°; C5-C6-C7-C8 89°; C4-C5-C13-C14 -40° | 1.06
- 4: C1-N2-C4-C5 9°; C4-C5-C6-C7 114°; C5-C6-C7-C8 116°; C4-C5-C13-C14 56° | 1.91